**Reaction enthalpies from bond strengths (computed, isolated molecules, 298.15 K, bond dissociation enthalpies in kJ/mol, from a machine-learned potential, ±2 kJ/mol)**

N#CCc1cccc(N=[N+]=[N-])c1 + N (ammonia) -> N#CN + Cc1cccc(N=[N+]=[N-])c1; broken C-C in N#CCc1cccc(N=[N+]=[N-])c1 449, N-H in N (ammonia) 449; formed C-N in N#CN 489, C-H in Cc1cccc(N=[N+]=[N-])c1 375; ΔH 898 - 864 = 34 kJ/mol

CC(C)c1cocc1N + O (water) -> CO (methanol) + CCc1cocc1N; broken C-C in CC(C)c1cocc1N 322, O-H in O (water) 496; formed C-O in CO (methanol) 384, C-H in CCc1cocc1N 367; ΔH 818 - 751 = 67 kJ/mol